## Molecules in contact (calculated, isolated molecules, best geometry found, against the relaxed molecules far apart, ±0.4 kJ/mol)

{"pair": "acetylene (C#C) with thiophene (c1ccsc1)", "energy_gained_on_contact_kj_per_mol": 10.9}
{"pair": "O=C(O)CCCl with formaldehyde (C=O)", "energy_gained_on_contact_kj_per_mol": 16.6}
{"pair": "CCC1C=C1 with 2-pyridone (O=c1cccc[nH]1)", "energy_gained_on_contact_kj_per_mol": 24.8}
{"pair": "ethanol (CCO) with hydrogen chloride (Cl)", "energy_gained_on_contact_kj_per_mol": 27.2}
{"pair": "CN(C)[SiH2]CN with chloroform (ClC(Cl)Cl)", "energy_gained_on_contact_kj_per_mol": 28.8}
{"pair": "OC=O with hydroxylamine (NO)", "energy_gained_on_contact_kj_per_mol": 63.3}